## Conformers (computed, isolated molecules, atoms numbered as in the SMILES, hydrogens last, ±0.4 kJ/mol)

### CC(=O)N[C@H]1CC[C@H]2CC[C@@H](OC(=O)c3ncnc(C)n3)[C@H]21

conformer: shape, ΔE (kJ/mol)
1: C1-C2-N4-C5 175°; C2-N4-C5-C6 162°; C10-C11-O12-C13 -92°; C11-O12-C13-O14 8°; O12-C13-C15-N16 41°; hydrogen bond N4-H···N16 2.24 Å, 0.0
2: C1-C2-N4-C5 -178°; C2-N4-C5-C6 124°; C10-C11-O12-C13 -82°; C11-O12-C13-O14 3°; O12-C13-C15-N16 24°, 8.7
3: C1-C2-N4-C5 179°; C2-N4-C5-C6 75°; C10-C11-O12-C13 -160°; C11-O12-C13-O14 4°; O12-C13-C15-N16 29°, 18.6
4: C1-C2-N4-C5 -178°; C2-N4-C5-C6 80°; C10-C11-O12-C13 -163°; C11-O12-C13-O14 2°; O12-C13-C15-N16 -157°, 18.9

### CC(=O)N[C@H]1CC[C@H]2CC[C@@H](OC(=O)c3ncnc(C)n3)[C@@H]21

1: C1-C2-N4-C5 -173°; C2-N4-C5-C6 -58°; C10-C11-O12-C13 -168°; C11-O12-C13-O14 5°; O12-C13-C15-N16 -46°, 0.0
2: C1-C2-N4-C5 -174°; C2-N4-C5-C6 -58°; C10-C11-O12-C13 -168°; C11-O12-C13-O14 5°; O12-C13-C15-N16 138°, 0.5
3: C1-C2-N4-C5 -172°; C2-N4-C5-C6 -59°; C10-C11-O12-C13 -167°; C11-O12-C13-O14 4°; O12-C13-C15-N16 135°, 0.9
4: C1-C2-N4-C5 -174°; C2-N4-C5-C6 -58°; C10-C11-O12-C13 -167°; C11-O12-C13-O14 1°; O12-C13-C15-N16 4°, 4.0
5: C1-C2-N4-C5 171°; C2-N4-C5-C6 168°; C10-C11-O12-C13 -86°; C11-O12-C13-O14 8°; O12-C13-C15-N16 -159°, 6.4

### CC(=O)N[C@H]1CC[C@@H]2CC[C@H](OC(=O)c3ncnc(C)n3)[C@H]21

1: C1-C2-N4-C5 175°; C2-N4-C5-C6 159°; C10-C11-O12-C13 122°; C11-O12-C13-O14 -11°; O12-C13-C15-N16 1°, 0.0
2: C1-C2-N4-C5 175°; C2-N4-C5-C6 159°; C10-C11-O12-C13 122°; C11-O12-C13-O14 -12°; O12-C13-C15-N16 -178°, 0.2
3: C1-C2-N4-C5 177°; C2-N4-C5-C6 158°; C10-C11-O12-C13 124°; C11-O12-C13-O14 -11°; O12-C13-C15-N16 -166°, 0.2
4: C1-C2-N4-C5 167°; C2-N4-C5-C6 67°; C10-C11-O12-C13 152°; C11-O12-C13-O14 0°; O12-C13-C15-N16 -3°; hydrogen bond N4-H···O14 2.06 Å, 2.0
5: C1-C2-N4-C5 166°; C2-N4-C5-C6 67°; C10-C11-O12-C13 152°; C11-O12-C13-O14 0°; O12-C13-C15-N16 168°; hydrogen bond N4-H···O14 2.06 Å, 2.2

### CC(=O)N[C@H]1CC[C@H]2CC[C@@H]2S1

1: C1-C2-N4-C5 172°; C2-N4-C5-C6 76°; N4 on C5 axial; C9 on C8 equatorial; C10 on C11 equatorial, 0.0
2: C1-C2-N4-C5 -13°; C2-N4-C5-C6 162°; N4 on C5 axial; C9 on C8 equatorial; C10 on C11 equatorial, 6.8
3: C1-C2-N4-C5 -179°; C2-N4-C5-C6 85°, 8.2
4: C1-C2-N4-C5 180°; C2-N4-C5-C6 88°, 8.2

### CC(=O)N[C@H]1CC[C@@H]2CC[C@H]2S1

1: C1-C2-N4-C5 -178°; C2-N4-C5-C6 88°; N4 on C5 equatorial; C9 on C8 equatorial; C10 on C11 equatorial, 0.0
2: C1-C2-N4-C5 -14°; C2-N4-C5-C6 155°; N4 on C5 equatorial; C9 on C8 equatorial; C10 on C11 equatorial, 5.4
3: C1-C2-N4-C5 172°; C2-N4-C5-C6 77°, 6.8
4: C1-C2-N4-C5 -170°; C2-N4-C5-C6 -58°; N4 on C5 equatorial; C9 on C8 equatorial; C10 on C11 equatorial, 12.1

### CC(=O)N[C@H]1CC[C@@H]2CCC[C@@]2(COc2ccsc2)C1

1: C1-C2-N4-C5 -179°; C2-N4-C5-C6 79°; C11-C12-C13-O14 70°; C12-C13-O14-C15 -179°; C13-O14-C15-C16 -180°; N4 on C5 equatorial; C9 on C8 equatorial; C11 on C12 equatorial; C13 on C12 axial, 0.0
2: C1-C2-N4-C5 -178°; C2-N4-C5-C6 77°; C11-C12-C13-O14 68°; C12-C13-O14-C15 -179°; C13-O14-C15-C16 179°; N4 on C5 equatorial; C9 on C8 equatorial; C11 on C12 equatorial; C13 on C12 axial, 0.1
3: C1-C2-N4-C5 178°; C2-N4-C5-C6 154°; C11-C12-C13-O14 -45°; C12-C13-O14-C15 179°; C13-O14-C15-C16 177°; N4 on C5 equatorial; C9 on C8 equatorial; C11 on C12 equatorial; C13 on C12 axial, 4.6
4: C1-C2-N4-C5 -15°; C2-N4-C5-C6 154°; C11-C12-C13-O14 76°; C12-C13-O14-C15 178°; C13-O14-C15-C16 -178°; N4 on C5 equatorial; C9 on C8 equatorial; C11 on C12 equatorial; C13 on C12 axial, 7.3
5: C1-C2-N4-C5 -178°; C2-N4-C5-C6 79°; C11-C12-C13-O14 69°; C12-C13-O14-C15 -178°; C13-O14-C15-C16 -2°; N4 on C5 equatorial; C9 on C8 equatorial; C11 on C12 equatorial; C13 on C12 axial, 7.7